## Reaction enthalpies from bond strengths (calculated, isolated molecules, 298.15 K, bond dissociation enthalpies in kJ/mol, from a machine-learned potential, ±2 kJ/mol)

CC(=O)c1cccc(C=CC=O)c1 + hydrogen sulfide (S) → methanethiol (CS) + O=CC=Cc1cccc(C=O)c1; broken C-C in CC(=O)c1cccc(C=CC=O)c1 357.7, S-H in hydrogen sulfide (S) 380.5; formed C-S in methanethiol (CS) 311.1, C-H in O=CC=Cc1cccc(C=O)c1 381.1; ΔH 738.2 - 692.2 = 46.0 kJ/mol